Calculated positions (Å) and forces (kJ/mol/Å, ±0.9), one bond to hydrogen stretched or pressed. Atoms in the order of the SMILES, hydrogens last

molecule	bond	relaxed length (Å)	length (Å)	force on H, away from its neighbour (kJ/mol/Å)	energy above the relaxed shape (kJ/mol)
COC(CCl)(CCl)OC	C9–H17	1.089	0.960	615.0	35.4
F[C@H](Cc1cccs1)OC(F)(F)F	C5–H17	1.080	0.951	648.6	37.0

## COC(CCl)(CCl)OC

C1: at (-0.865, -0.749, -1.825); force (-0.1, -0.5, -1.6)
O2: at (-0.495, -1.024, -0.481); force (-2.7, -2.2, 1.2)
C3: at (0.339, -0.070, 0.116); force (-2.4, 5.0, 1.7)
C4: at (1.593, 0.251, -0.689); force (1.6, 0.1, -1.5)
Cl5: at (2.506, -1.209, -1.122); force (-0.2, -0.7, -0.2)
C6: at (0.654, -0.716, 1.462); force (2.1, -2.5, -2.4)
Cl7: at (1.579, 0.364, 2.525); force (0.0, 0.8, 0.6)
O8: at (-0.279, 1.183, 0.214); force (15.3, 3.9, -6.0)
C9: at (-1.439, 1.225, 1.033); force (363.5, 435.5, 147.5)
H10: at (-1.659, -1.448, -2.068); force (0.7, 0.7, 0.5)
H11: at (-1.232, 0.271, -1.929); force (-0.3, 0.5, -0.2)
H12: at (-0.026, -0.913, -2.503); force (-0.4, -0.4, 0.1)
H13: at (2.241, 0.890, -0.100); force (0.2, 0.6, 0.7)
H14: at (1.319, 0.762, -1.606); force (-0.2, 0.0, 0.3)
H15: at (-0.268, -0.980, 1.968); force (-0.9, -0.2, 0.8)
H16: at (1.245, -1.611, 1.296); force (-0.6, 0.8, 0.8)
H17: at (-2.048, 0.519, 0.806); force (-387.4, -454.1, -148.3)
H18: at (-1.175, 1.164, 2.090); force (4.4, 8.7, 1.4)
H19: at (-1.909, 2.185, 0.841); force (7.3, 3.9, 4.2)

## F[C@H](Cc1cccs1)OC(F)(F)F

F1: at (0.157, -2.706, -1.467); force (-0.7, 2.0, 1.0)
C2: at (0.089, -1.423, -0.996); force (0.3, -2.5, 0.5)
C3: at (0.837, -1.333, 0.315); force (-1.6, -0.2, -0.5)
C4: at (0.919, 0.071, 0.822); force (8.0, 9.6, -1.8)
C5: at (0.030, 0.727, 1.627); force (514.0, 274.9, -234.3)
C6: at (0.390, 2.081, 1.862); force (9.1, 0.2, -6.3)
C7: at (1.546, 2.431, 1.225); force (-2.8, 0.3, 1.6)
S8: at (2.199, 1.116, 0.346); force (0.7, -1.0, -0.8)
O9: at (-1.260, -1.113, -0.744); force (1.4, -0.1, -0.4)
C10: at (-1.953, -0.584, -1.775); force (-1.3, 2.6, 1.1)
F11: at (-3.185, -0.368, -1.362); force (-0.5, -1.3, -0.3)
F12: at (-1.988, -1.388, -2.833); force (0.4, -0.9, -1.2)
F13: at (-1.433, 0.576, -2.183); force (0.2, -0.2, 0.6)
H14: at (0.493, -0.763, -1.762); force (0.7, 0.6, -0.8)
H15: at (1.827, -1.757, 0.154); force (0.8, 0.0, 0.2)
H16: at (0.315, -1.963, 1.034); force (-0.3, -1.4, 0.1)
H17: at (-0.748, 0.311, 1.981); force (-530.8, -283.6, 242.0)
H18: at (-0.180, 2.763, 2.474); force (0.6, -0.7, -0.5)
H19: at (2.049, 3.382, 1.232); force (1.9, 1.3, -0.5)